Vibrations of CC(C)N1CCC(O)CC1, C8H17NO (computed, isolated molecules, harmonic)

Frequencies (harmonic, cm-1): 67, 85, 194, 209, 230, 242, 251, 276, 295, 339, 364, 406, 448, 474, 498, 533, 619, 764, 829, 842, 885, 925, 949, 951, 991, 1004, 1027, 1078, 1099, 1124, 1139, 1152, 1156, 1175, 1209, 1229, 1243, 1280, 1312, 1338, 1340, 1359, 1370, 1385, 1398, 1400, 1405, 1421, 1425, 1437, 1478, 1491, 1493, 1496, 1505, 1509, 1511, 1520, 2918, 2926, 3028, 3028, 3033, 3036, 3041, 3047, 3075, 3092, 3096, 3096, 3110, 3116, 3117, 3130, 3823
Zero-point energy: 155.7 kcal/mol
Entropy at 298.15 K (vibrations below 60 cm^-1 counted as 60): 418.1 J/(mol K)
Rotational constants (GHz): 2.924, 0.729, 0.677